# Calculated acidities of N#CCSC[N+](=O)[O-] (isolated molecules, 298.15 K, machine-learned potential, ±0.5 kcal/mol)

ion formed: atom | deprotonation enthalpy (kcal/mol)
N#CCS[CH-][N+](=O)[O-]: C | 335.0
N#C[CH-]SC[N+](=O)[O-]: C | 342.6